Computed enthalpies of isomers (gas phase, 298.15 K):

C6H5N3O2S2 (±0.6 kcal/mol):

isomer                      enthalpy above the lowest of these (kcal/mol)
O=S(=O)(c1c[nH]cn1)c1cscn1  14.8
NS(=O)(=O)c1cccc2nnsc12     11.9
NS(=O)(=O)c1ccc2nsnc2c1     0.0

C4H8O2Si (±0.17 kcal/mol):

isomer            enthalpy above the lowest of these (kcal/mol)
O=C/C=C\OC[SiH3]  3.7
O=C/C=C/OC[SiH3]  0.0

C7H12OS (±0.19 kcal/mol):

isomer           enthalpy above the lowest of these (kcal/mol)
CCC(=O)/C=C\CSC  1.2
CCC(=O)/C=C/CSC  0.0

C8H12OS (±0.2 kcal/mol):

isomer                    enthalpy above the lowest of these (kcal/mol)
C=C[C@@]12CC[C@@H]1COCS2  0.0
C=C[C@@]12CC[C@H]1COCS2   11.2

C3H5NO4 (±0.18 kcal/mol):

isomer            enthalpy above the lowest of these (kcal/mol)
O=C(O)/C(CO)=N\O  2.0
O=C(O)/C(CO)=N/O  0.0

C17H19NO2S (±0.3 kcal/mol):

isomer                                    enthalpy above the lowest of these (kcal/mol)
CC(C)c1cccc(/N=C(/c2ccccc2)S(C)(=O)=O)c1  3.9
CC(C)c1cccc(/N=C(\c2ccccc2)S(C)(=O)=O)c1  0.0

C13H13NO3 (±0.7 kcal/mol):

isomer                                         enthalpy above the lowest of these (kcal/mol)
c1ccc2c(c1)CCC[C@@H](Oc1cocn1)O2               28.6
COc1ccc([C@H]2C=C[C@@H]([N+](=O)[O-])C=C2)cc1  97.1
C=C(C)COC(=O)OCc1ccc(C#N)cc1                   19.2
Cc1ccc([C@@H]2C(=O)NC(=O)[C@H]2[C@@H]2CO2)cc1  10.3
O=C(Oc1ccccc1)c1cc[nH]c1CCO                    5.4
C[C@@H](Cc1ccc(C#N)cc1)OC(=O)CC=O              9.6
CC#CCC(=O)O/N=C/c1ccc(OC)cc1                   87.6
C=C[C@@H](C#N)OC(=O)Cc1ccc(OC)cc1              37.7
COCC(=O)/C=C\[C@@H](O)c1ccc(C#N)cc1            45.2
C#CCCC(=O)O/N=C/c1ccc(OC)cc1                   88.5
N#CCCC(=O)OC(=O)CCc1ccccc1                     0.0
O=[N+]([O-])c1ccc(C2=CCC[C@@H]2[C@H]2CO2)cc1   103.1

C6H7FO (±0.18 kcal/mol):

isomer                 enthalpy above the lowest of these (kcal/mol)
C#CC[C@@H]1O[C@@H]1CF  1.4
C#CC[C@@H]1O[C@H]1CF   0.0